Calculated positions (Å), relaxed molecules. Atoms in the order of the SMILES, hydrogens last

atom	x (Å)	y (Å)	z (Å)
C1	3.113	1.055	-2.779
C2	3.007	0.631	-1.522
C3	1.717	0.334	-0.823
N4	1.710	-1.011	-0.364
C5	0.667	-1.459	0.457
C6	-0.228	-0.707	1.104
C7	-1.258	-1.278	2.033
C8	-1.027	-0.795	3.463
C9	-2.663	-0.899	1.569
O10	0.606	0.558	-1.727
C11	-0.224	1.583	-1.455
C12	-1.392	1.578	-2.394
O13	-0.057	2.374	-0.562
H14	2.240	1.216	-3.393
H15	4.082	1.251	-3.213
H16	3.888	0.473	-0.914
H17	1.584	1.004	0.026
H18	1.982	-1.673	-1.074
H19	0.658	-2.535	0.580
H20	-0.234	0.373	0.990
H21	-1.168	-2.369	2.016
H22	-0.045	-1.093	3.825
H23	-1.086	0.294	3.507
H24	-1.782	-1.199	4.139
H25	-3.422	-1.302	2.242
H26	-2.861	-1.273	0.565
H27	-2.773	0.188	1.553
H28	-1.060	1.395	-3.414
H29	-2.058	0.765	-2.109
H30	-1.919	2.522	-2.324

Bonds of each atom but hydrogen, with their lengths:
C1: C2 1.331, H14 1.079, H15 1.080
C2: C1 1.331, C3 1.497, H16 1.082
C3: C2 1.497, N4 1.421, O10 1.450, H17 1.090
N4: C3 1.421, C5 1.401, H18 1.008
C5: N4 1.401, C6 1.336, H19 1.083
C6: C5 1.336, C7 1.500, H20 1.086
C7: C6 1.500, C8 1.527, C9 1.527, H21 1.095
C8: C7 1.527, H22 1.088, H23 1.091, H24 1.091
C9: C7 1.527, H25 1.092, H26 1.090, H27 1.093
O10: C3 1.450, C11 1.347
C11: O10 1.347, C12 1.499, O13 1.205
C12: C11 1.499, H28 1.088, H29 1.089, H30 1.083
O13: C11 1.205

Double bonds: C1=C2, C5=C6, C11=O13

C3 [C@H]: H17, N4, O10 anticlockwise seen from C2
C5=C6 E: N4 and C7 on opposite sides

SMILES: C=C[C@H](N/C=C/C(C)C)OC(C)=O

atom	x (Å)	y (Å)	z (Å)
C1	-1.691	0.458	1.674
N2	-1.293	-0.102	0.386
C3	-2.291	-1.071	-0.059
C4	-1.142	0.938	-0.618
C5	0.132	1.766	-0.540
O6	0.346	2.640	-1.345
N7	0.969	1.525	0.551
C8	2.015	0.811	0.479
C9	2.501	0.027	-0.700
C10	2.144	-1.451	-0.530
O11	0.767	-1.695	-0.686
H12	-2.670	0.954	1.608
H13	-0.952	1.179	2.009
H14	-1.760	-0.343	2.407
H15	-2.401	-1.843	0.700
H16	-3.271	-0.604	-0.226
H17	-1.957	-1.538	-0.983
H18	-1.986	1.642	-0.624
H19	-1.109	0.469	-1.603
H20	2.596	0.712	1.395
H21	2.064	0.402	-1.626
H22	3.586	0.126	-0.762
H23	2.505	-1.807	0.443
H24	2.649	-2.031	-1.300
H25	0.247	-1.163	-0.054

Bonds of each atom but hydrogen, with their lengths:
C1: N2 1.460, H12 1.099, H13 1.085, H14 1.088
N2: C1 1.460, C3 1.460, C4 1.453
C3: N2 1.460, H15 1.088, H16 1.098, H17 1.088
C4: N2 1.453, C5 1.521, H18 1.099, H19 1.091
C5: C4 1.521, O6 1.207, N7 1.396
O6: C5 1.207
N7: C5 1.396, C8 1.269
C8: N7 1.269, C9 1.497, H20 1.089
C9: C8 1.497, C10 1.530, H21 1.090, H22 1.091
C10: C9 1.530, O11 1.407, H23 1.097, H24 1.088
O11: C10 1.407, H25 0.976

Double bonds: C5=O6, N7=C8

N7=C8 Z: C5 and C9 on the same side

SMILES: CN(C)CC(=O)/N=C\CCO

atom	x (Å)	y (Å)	z (Å)
C1	1.407	-2.001	-1.107
O2	1.270	-1.065	-0.050
C3	0.018	-0.384	0.035
C4	-0.282	0.358	-1.266
C5	-1.570	1.172	-1.276
N6	-1.394	2.475	-0.629
C7	0.135	0.504	1.266
C8	1.273	1.515	1.221
O9	2.549	0.924	1.396
O10	-1.034	-1.318	0.147
C11	-1.014	-2.147	1.298
H12	1.590	-1.506	-2.061
H13	2.266	-2.618	-0.858
H14	0.520	-2.629	-1.189
H15	0.569	0.995	-1.515
H16	-0.358	-0.399	-2.047
H17	-2.339	0.623	-0.734
H18	-1.908	1.260	-2.314
H19	-2.278	2.967	-0.601
H20	-0.767	3.051	-1.178
H21	0.295	-0.131	2.139
H22	-0.807	1.035	1.384
H23	1.235	2.090	0.293
H24	1.146	2.220	2.040
H25	2.550	0.130	0.852
H26	-1.682	-2.976	1.086
H27	-1.377	-1.618	2.180
H28	-0.011	-2.530	1.493

Bonds of each atom but hydrogen, with their lengths:
C1: O2 1.418, H12 1.090, H13 1.087, H14 1.090
O2: C1 1.418, C3 1.428
C3: O2 1.428, C4 1.527, C7 1.522, O10 1.411
C4: C3 1.527, C5 1.524, H15 1.092, H16 1.090
C5: C4 1.524, N6 1.465, H17 1.089, H18 1.095
N6: C5 1.465, H19 1.012, H20 1.013
C7: C3 1.522, C8 1.523, H21 1.091, H22 1.088
C8: C7 1.523, O9 1.417, H23 1.092, H24 1.088
O9: C8 1.417, H25 0.962
O10: C3 1.411, C11 1.419
C11: O10 1.419, H26 1.086, H27 1.091, H28 1.091

SMILES: COC(CCN)(CCO)OC